**Geometry (computed, gas phase, Å, at the energy minimum)**

31
C10H19NO
H 2.928 -1.662 0.370
C -0.825 -0.863 -2.053
H 1.269 -1.106 -1.647
C 0.367 -0.767 0.258
H -0.976 1.593 -0.017
C 1.495 1.414 1.069
N -2.570 0.447 -0.847
H -0.527 -1.063 -3.084
H 0.688 0.525 -1.448
H 1.495 -0.469 2.045
H 1.512 1.854 0.071
C -0.959 -0.415 2.347
H -0.572 -1.356 2.783
C -1.859 0.257 -2.103
H 0.611 1.776 1.590
C 0.437 -0.522 -1.254
H -2.335 1.265 1.049
H -2.604 0.020 -2.864
H 0.486 -1.846 0.411
H -1.290 -1.778 -1.678
C -1.022 -0.407 0.843
C -1.710 0.831 0.270
H -3.277 1.157 -0.978
C 2.885 -0.575 0.450
H 3.066 -0.156 -0.541
H 2.369 1.787 1.604
C 1.545 -0.111 1.012
H -1.689 -1.243 0.600
O -1.300 0.489 3.071
H 3.700 -0.251 1.097
H -1.341 1.174 -2.426

Structure: CC(C)[C@@H]1CCCNC[C@@H]1C=O

31
C10H19NO
H 1.051 -1.439 2.284
H 2.242 0.365 -2.310
C -0.387 0.081 -2.503
C 2.441 -1.047 0.704
H -1.634 2.241 -0.728
H -0.269 -1.259 -0.042
C -2.607 -0.588 1.032
C 1.795 -0.172 -1.472
H 0.763 1.330 1.081
H 3.631 -0.105 -0.647
N 2.679 -0.036 -0.323
H -2.421 -1.660 0.955
C 1.478 -0.564 1.788
H 2.051 -1.967 0.247
H -1.737 2.074 1.028
O -0.703 0.891 -3.340
H -2.230 -0.147 -1.002
H 3.393 -1.308 1.165
C -0.334 -0.163 -0.008
H -0.641 -0.990 -2.641
H 1.699 -1.229 -1.773
C -2.105 1.681 0.079
H -0.375 0.448 2.069
C -1.837 0.183 -0.034
H -3.177 1.874 0.034
C 0.388 0.396 -1.250
H -2.330 -0.271 2.038
H 2.035 -0.011 2.546
H -3.678 -0.422 0.922
C 0.358 0.335 1.270
H 0.460 1.481 -1.170

Structure: CC(C)[C@@H]1CCCNC[C@H]1C=O

59
C19H35NO3Si
H -0.071 -3.677 0.582
H 2.639 -0.051 -0.744
C 0.177 -4.316 -0.268
C 1.190 0.935 -2.018
C 1.613 1.473 0.387
H 0.584 -0.957 2.043
H 3.035 3.054 2.215
H -0.874 4.314 -0.011
H -0.915 0.710 -1.735
H -1.240 -3.195 -3.091
Si -1.053 0.771 1.331
H -2.669 -4.969 -1.945
H 1.966 4.479 0.379
O 0.573 3.144 2.519
C 0.278 -3.467 -1.539
H -1.400 -5.735 0.324
C -2.394 1.737 2.201
H -2.694 -1.689 -1.901
N -0.632 4.264 0.962
C 0.089 3.208 1.397
C -0.116 -0.288 2.544
H 1.167 0.153 -2.780
H -2.957 2.362 1.508
C -0.979 -5.274 -0.570
C -1.997 -2.225 -1.247
C 2.785 2.476 0.147
H 0.795 -2.522 -1.380
H -2.355 -3.355 0.607
H -1.977 2.380 2.976
H -0.629 -6.074 -1.227
H 0.822 -4.024 -2.305
O -0.306 2.471 -0.829
C 3.629 2.618 1.412
H 1.767 3.826 -1.246
H 0.958 -0.441 -0.395
H -2.648 0.218 -0.525
H 3.352 4.371 -0.687
H 1.105 -4.834 -0.031
H 1.890 1.702 -2.357
H 3.994 1.648 1.751
H 0.436 0.337 3.246
C -0.203 1.521 -1.889
H -0.820 -0.903 3.110
H -0.489 2.070 -2.784
H 4.493 3.258 1.230
H -0.664 5.081 1.543
C -2.031 -0.363 0.176
O -1.223 -1.295 -0.528
H 1.797 1.016 1.360
C 1.634 0.370 -0.675
H -3.092 1.043 2.674
C -2.692 -3.337 -0.430
C -1.991 -4.405 -1.308
C 2.434 3.864 -0.388
H -2.737 -0.899 0.828
C 0.171 2.025 0.452
C -1.165 -3.275 -2.009
H -3.780 -3.337 -0.450
H 3.421 2.008 -0.611

Structure: CC(C)[C@@H]1CCCO[C@@]1(C(N)=O)[Si](C)(C)CO[C@@H]1C[C@@H]2CCC[C@@H]21

28
C9H18O
H 1.335 0.608 1.573
C 0.288 0.638 1.259
C -1.048 0.807 -0.978
H 0.865 1.616 -0.516
C 0.318 0.696 -0.280
H -1.699 1.499 -0.444
H 2.323 -1.168 0.665
O 0.396 -1.655 -1.002
H -1.213 -2.536 -1.831
C 2.454 -0.732 -0.324
H -1.484 -0.525 1.722
H 1.283 -0.108 -1.999
H 2.999 -1.444 -0.939
C 1.116 -0.428 -0.958
H -0.876 1.248 -1.965
C -0.405 -0.577 1.870
C -1.743 -0.537 -1.181
H -2.119 -0.932 -0.238
H -2.600 -0.416 -1.847
H -0.228 -0.599 2.946
H 3.049 0.177 -0.228
C -0.304 1.919 1.843
H 0.174 2.807 1.428
H -0.050 -1.510 1.438
H -1.374 1.987 1.645
H -0.506 -1.233 -2.802
H -0.172 1.938 2.925
C -0.778 -1.540 -1.783

Structure: CC(C)[C@@H]1CCCO[C@@H]1C

28
C9H18O
H -2.935 -1.637 0.430
H -0.597 -1.174 1.201
H 0.978 1.059 -2.674
H -1.674 1.700 2.926
H -0.162 -1.052 -1.965
C -2.183 -1.236 -0.246
C -1.022 1.098 2.295
H 1.416 0.387 1.181
H 2.371 0.610 -1.686
C 1.391 -1.741 -0.681
H -1.736 -2.061 -0.797
H 1.478 1.700 0.016
O -1.867 0.421 1.385
C 1.513 0.217 -2.232
C -0.136 0.289 -0.313
H -2.676 -0.569 -0.954
H 1.872 -2.344 -1.451
H -0.532 2.727 1.009
H 2.175 -1.358 -0.028
C -0.004 1.950 1.565
H -0.726 1.011 -0.891
C -1.145 -0.477 0.549
H -0.507 0.364 2.931
H 0.756 -2.403 -0.092
C 0.799 1.082 0.603
H 0.653 2.443 2.284
C 0.602 -0.604 -1.325
H 1.899 -0.402 -3.042

Structure: CC(C)[C@@H]1CCCO[C@H]1C

37
C11H24OSi
H -1.961 0.082 0.977
H -2.125 1.721 -2.395
C -0.996 1.239 -0.600
C 0.617 -0.731 -0.098
H -2.645 1.693 0.713
H 2.161 -1.949 2.401
O -0.223 -1.680 0.572
H 1.941 2.335 0.095
Si 1.580 0.164 1.272
H -1.935 -2.754 -2.101
H -2.506 -1.613 -0.894
H 3.228 2.010 1.254
H -2.988 0.399 -0.424
H 3.213 1.179 -0.298
H -1.535 -0.341 -2.771
C -2.214 0.820 0.219
H 1.382 -1.307 -0.651
C -0.136 0.089 -1.156
H -1.919 3.070 -1.290
C -0.860 -0.881 -2.106
H -0.338 1.806 0.065
H 3.317 -0.684 2.827
H -0.176 1.624 2.295
H 3.430 -1.493 1.264
H -0.565 2.539 -2.291
H -0.186 0.000 2.982
H -0.102 -1.343 -2.745
C 2.578 1.551 0.507
C -1.612 -1.998 -1.382
C 0.459 0.802 2.622
H -1.284 -3.367 0.264
H 0.648 0.582 -1.744
C -0.730 -2.645 -0.334
C -1.422 2.195 -1.710
C 2.732 -1.108 2.008
H 0.112 -3.164 -0.812
H 1.057 1.156 3.465

Structure: CC(C)[C@@H]1CCCO[C@@H]1[Si](C)(C)C